Vibrations (calculated, isolated molecules, harmonic):

**CC(C)(C)c1ccc2cc(F)oc2c1, C12H13FO**

Frequencies (harmonic, cm-1): 44, 85, 156, 165, 226, 262, 267, 273, 316, 324, 338, 353, 368, 421, 455, 461, 490, 542, 569, 642, 666, 686, 716, 756, 783, 836, 841, 860, 886, 946, 946, 956, 961, 970, 1005, 1049, 1054, 1101, 1148, 1169, 1211, 1242, 1246, 1262, 1316, 1321, 1364, 1381, 1400, 1401, 1430, 1463, 1488, 1490, 1495, 1509, 1514, 1523, 1534, 1626, 1674, 1686, 3029, 3029, 3034, 3104, 3105, 3109, 3112, 3115, 3118, 3183, 3201, 3228, 3284
Zero-point energy: 6.033 eV
Entropy at 298.15 K (vibrations below 60 cm^-1 counted as 60): 449.9 J/(mol K)
Rotational constants (GHz): 1.823, 0.365, 0.326

**CC(C)(C)c1ccc2cc(S(C)(=O)=O)oc2c1, C13H16O3S**

Frequencies (harmonic, cm-1): 35, 40, 67, 91, 107, 186, 194, 210, 224, 229, 266, 272, 290, 315, 327, 335, 351, 362, 375, 419, 450, 461, 491, 509, 530, 558, 627, 641, 668, 710, 764, 779, 824, 829, 852, 864, 887, 934, 946, 955, 958, 962, 977, 978, 982, 1048, 1054, 1095, 1114, 1154, 1186, 1211, 1240, 1246, 1256, 1280, 1319, 1330, 1353, 1375, 1394, 1401, 1402, 1431, 1452, 1459, 1464, 1488, 1491, 1495, 1510, 1514, 1522, 1533, 1582, 1628, 1668, 3030, 3031, 3035, 3061, 3105, 3107, 3110, 3113, 3117, 3120, 3166, 3179, 3188, 3205, 3228, 3274
Zero-point energy: 7.290 eV
Entropy at 298.15 K (vibrations below 60 cm^-1 counted as 60): 533.3 J/(mol K)
Rotational constants (GHz): 1.240, 0.187, 0.175

**CC(C)c1cc2ccc(C#N)cc2o1, C12H11NO**

Frequencies (harmonic, cm-1): 44, 64, 108, 122, 172, 219, 231, 255, 261, 282, 383, 388, 416, 452, 487, 496, 540, 607, 639, 673, 707, 747, 760, 808, 832, 843, 892, 898, 937, 948, 970, 977, 978, 1071, 1133, 1138, 1144, 1158, 1202, 1232, 1290, 1308, 1329, 1340, 1346, 1389, 1403, 1423, 1469, 1495, 1499, 1510, 1518, 1519, 1617, 1644, 1667, 2278, 3041, 3043, 3056, 3121, 3124, 3125, 3127, 3199, 3215, 3223, 3260
Zero-point energy: 5.442 eV
Entropy at 298.15 K (vibrations below 60 cm^-1 counted as 60): 456.9 J/(mol K)
Rotational constants (GHz): 1.907, 0.351, 0.317

**CC(C)c1cc2ccc(C(C)(C)C)cc2o1, C15H20O**

Frequencies (harmonic, cm-1): 35, 47, 71, 111, 112, 202, 207, 223, 232, 252, 264, 266, 280, 301, 335, 345, 347, 388, 399, 445, 453, 463, 503, 522, 594, 664, 670, 703, 714, 764, 805, 829, 837, 851, 884, 900, 936, 942, 945, 955, 960, 969, 974, 976, 1048, 1054, 1071, 1105, 1138, 1143, 1151, 1200, 1221, 1242, 1245, 1262, 1307, 1322, 1330, 1340, 1346, 1385, 1399, 1400, 1401, 1421, 1429, 1463, 1487, 1490, 1494, 1495, 1499, 1509, 1509, 1513, 1518, 1522, 1533, 1622, 1649, 1669, 3027, 3027, 3032, 3038, 3040, 3052, 3101, 3102, 3108, 3109, 3115, 3117, 3117, 3120, 3122, 3125, 3180, 3197, 3222, 3255
Zero-point energy: 8.543 eV
Entropy at 298.15 K (vibrations below 60 cm^-1 counted as 60): 519.9 J/(mol K)
Rotational constants (GHz): 1.317, 0.253, 0.233

**CC(C)c1cc2ccc(C3CC3)cc2o1, C14H16O**

Frequencies (harmonic, cm-1): 41, 46, 81, 115, 131, 183, 216, 226, 254, 265, 291, 321, 367, 400, 439, 457, 497, 528, 611, 646, 671, 701, 729, 760, 796, 804, 827, 829, 833, 868, 894, 908, 930, 935, 955, 961, 976, 980, 1050, 1058, 1072, 1074, 1133, 1137, 1140, 1142, 1171, 1200, 1206, 1227, 1236, 1300, 1306, 1331, 1340, 1346, 1383, 1401, 1406, 1421, 1473, 1476, 1494, 1499, 1509, 1512, 1518, 1540, 1625, 1650, 1673, 3039, 3041, 3054, 3117, 3121, 3122, 3126, 3144, 3148, 3169, 3175, 3195, 3197, 3230, 3244, 3255
Zero-point energy: 7.184 eV
Entropy at 298.15 K (vibrations below 60 cm^-1 counted as 60): 481.8 J/(mol K)
Rotational constants (GHz): 1.876, 0.274, 0.257

**CC(C)c1cc2ccc(S(C)(=O)=O)cc2o1, C12H14O3S**

Frequencies (harmonic, cm-1): 32, 41, 68, 104, 110, 177, 208, 216, 228, 236, 253, 272, 309, 328, 334, 358, 413, 437, 454, 502, 505, 548, 563, 628, 651, 700, 703, 761, 781, 810, 831, 845, 900, 907, 932, 938, 968, 973, 975, 980, 984, 1081, 1095, 1142, 1144, 1160, 1180, 1199, 1216, 1264, 1270, 1322, 1341, 1350, 1372, 1388, 1392, 1406, 1424, 1459, 1460, 1463, 1498, 1499, 1505, 1511, 1520, 1619, 1640, 1656, 3029, 3040, 3042, 3059, 3114, 3119, 3126, 3134, 3165, 3176, 3196, 3211, 3220, 3265
Zero-point energy: 6.536 eV
Entropy at 298.15 K (vibrations below 60 cm^-1 counted as 60): 513.0 J/(mol K)
Rotational constants (GHz): 1.439, 0.214, 0.198